Conformers (calculated, gas phase, atoms numbered as in the SMILES, hydrogens last, machine-learned potential, ±0.1 kcal/mol)

COC[C@](N)(C#N)OC

conformer: shape, ΔE (kcal/mol)
1: C1-O2-C3-C4 178°; O2-C3-C4-N5 56°; C3-C4-N5-H15 -37°; C3-C4-O8-C9 -176°; hydrogen bond N5-H···O2 2.23 Å, 0.00
2: C1-O2-C3-C4 -89°; O2-C3-C4-N5 -45°; C3-C4-N5-H15 29°; C3-C4-O8-C9 179°; hydrogen bond N5-H···O2 2.26 Å, 0.31
3: C1-O2-C3-C4 175°; O2-C3-C4-N5 54°; C3-C4-N5-H15 -67°; C3-C4-O8-C9 174°, 0.31
4: C1-O2-C3-C4 177°; O2-C3-C4-N5 -63°; C3-C4-N5-H15 58°; C3-C4-O8-C9 53°, 0.33
5: C1-O2-C3-C4 -91°; O2-C3-C4-N5 -55°; C3-C4-N5-H15 51°; C3-C4-O8-C9 68°, 0.75

COC[C@](N)(C#N)c1ccccc1

1: C1-O2-C3-C4 -180°; O2-C3-C4-N5 59°; C3-C4-N5-H19 -174°; C3-C4-C8-C9 -80°, 0.00
2: C1-O2-C3-C4 -179°; O2-C3-C4-N5 177°; C3-C4-N5-H19 175°; C3-C4-C8-C9 98°, 2.01
3: C1-O2-C3-C4 106°; O2-C3-C4-N5 178°; C3-C4-N5-H19 178°; C3-C4-C8-C9 96°, 2.61

COC[C@](N)(F)C#N

1: C1-O2-C3-C4 179°; O2-C3-C4-N5 51°; C3-C4-N5-H14 -176°, 0.00
2: C1-O2-C3-C4 91°; O2-C3-C4-N5 51°; C3-C4-N5-H14 -49°, 0.00
3: C1-O2-C3-C4 -179°; O2-C3-C4-N5 -57°; C3-C4-N5-H14 38°, 1.98
4: C1-O2-C3-C4 178°; O2-C3-C4-N5 180°; C3-C4-N5-H14 -61°, 2.13
5: C1-O2-C3-C4 86°; O2-C3-C4-N5 -73°; C3-C4-N5-H14 -58°, 2.53